Calculated reaction energies (isolated molecules, 298.15 K, ±0.7 kcal/mol)

reaction: type | ΔH (kcal/mol) | ΔG (kcal/mol)
- CC(=O)Nc1cc([N+](=O)[O-])n[nH]1 + O[N+](=O)[O-] -> CC(=O)Nc1[nH]nc([N+](=O)[O-])c1[N+](=O)[O-] + O: nitration of the aromatic ring with nitric acid | -24.1 | -22.3
- CC(=O)Nc1cc([N+](=O)[O-])n[nH]1 + 3 [H][H] -> CC(=O)Nc1cc(N)n[nH]1 + 2 O: reduction of the nitro group with hydrogen | -113.3 | -110.1
- CC(=O)Nc1cc([N+](=O)[O-])n[nH]1 + ClCl -> CC(=O)Nc1[nH]nc([N+](=O)[O-])c1Cl + Cl: chlorination of the aromatic ring | -23.5 | -23.0
- CC(=O)Nc1cc([N+](=O)[O-])n[nH]1 + ClCl -> O=C(CCl)Nc1cc([N+](=O)[O-])n[nH]1 + Cl: chlorination of a saturated carbon | -25.7 | -24.6
- CC(=O)Nc1cc([N+](=O)[O-])n[nH]1 + O -> CC(=O)O + Nc1cc([N+](=O)[O-])n[nH]1: hydrolysis of the C(=O)-N bond | 4.9 | 3.0
- CC(=O)Nc1cc([N+](=O)[O-])n[nH]1 + C -> CC + O=CNc1cc([N+](=O)[O-])n[nH]1: exchange of groups with methane | 9.9 | 9.7